**Calculated tautomeric equilibria (isolated molecules, 298.15 K, ±0.018 to 0.04 eV)**

{"tautomer_a": "C#Cc1ccc(C(N)=O)nc1", "tautomer_b": "C#Cc1ccc(C(=N)O)nc1", "delta_h_a_to_b_ev": 0.506, "delta_g_a_to_b_ev": 0.531, "b_at_equilibrium": "<1"}
{"tautomer_a": "O=C(Nc1ccc2cccnc2c1)c1ncc2c(n1)CCCC2", "tautomer_b": "OC(=Nc1ccc2cccnc2c1)c1ncc2c(n1)CCCC2", "delta_h_a_to_b_ev": 0.539, "delta_g_a_to_b_ev": 0.548, "b_at_equilibrium": "<1"}
{"tautomer_a": "O=C(Nc1ccc2cccnc2c1)c1ncc2c(n1)CCCC2", "tautomer_b": "OC(Nc1ccc2cccnc2c1)=c1ncc2c(n1)CCCC=2", "delta_h_a_to_b_ev": 1.181, "delta_g_a_to_b_ev": 1.190, "b_at_equilibrium": "<1"}
{"tautomer_a": "O=C(Nc1ccc2cccnc2c1)c1ncc2c(n1)CCCC2", "tautomer_b": "OC(N=c1ccc2ccc[nH]c-2c1)=c1ncc2c(n1)CCCC=2", "delta_h_a_to_b_ev": 2.237, "delta_g_a_to_b_ev": 2.252, "b_at_equilibrium": "<1"}
{"tautomer_a": "O=C(Nc1ccc2cccnc2c1)c1ncc2c(n1)CCCC2", "tautomer_b": "O=C(N=c1ccc2ccc[nH]c-2c1)c1ncc2c(n1)CCCC2", "delta_h_a_to_b_ev": 1.357, "delta_g_a_to_b_ev": 1.350, "b_at_equilibrium": "<1"}
{"tautomer_a": "NC(=O)c1coc(S)c1", "tautomer_b": "NC(=O)C1=COC(=S)C1", "delta_h_a_to_b_ev": 0.209, "delta_g_a_to_b_ev": 0.195, "b_at_equilibrium": "<1"}
{"tautomer_a": "NC(=O)c1coc(S)c1", "tautomer_b": "N=C(O)C1=COC(=S)C1", "delta_h_a_to_b_ev": 0.652, "delta_g_a_to_b_ev": 0.693, "b_at_equilibrium": "<1"}
{"tautomer_a": "CC(=O)Oc1cscc1C#N", "tautomer_b": "C=C(O)Oc1cscc1C#N", "delta_h_a_to_b_ev": 1.116, "delta_g_a_to_b_ev": 1.136, "b_at_equilibrium": "<1"}
{"tautomer_a": "CC(=O)NCC(=O)Nc1ccccc1", "tautomer_b": "CC(O)=NCC(O)=Nc1ccccc1", "delta_h_a_to_b_ev": 1.167, "delta_g_a_to_b_ev": 1.148, "b_at_equilibrium": "<1"}
{"tautomer_a": "CC(=O)NCC(=O)Nc1ccccc1", "tautomer_b": "C=C(O)NC=C(O)Nc1ccccc1", "delta_h_a_to_b_ev": 2.066, "delta_g_a_to_b_ev": 2.080, "b_at_equilibrium": "<1"}
{"tautomer_a": "CC(=O)NCC(=O)Nc1ccccc1", "tautomer_b": "C=C(O)NCC(=O)Nc1ccccc1", "delta_h_a_to_b_ev": 1.081, "delta_g_a_to_b_ev": 1.105, "b_at_equilibrium": "<1"}
{"tautomer_a": "CC(=O)NCC(=O)Nc1ccccc1", "tautomer_b": "CC(O)=NCC(=O)Nc1ccccc1", "delta_h_a_to_b_ev": 0.583, "delta_g_a_to_b_ev": 0.628, "b_at_equilibrium": "<1"}
{"tautomer_a": "CC(C)c1ccnc([N+](=O)[O-])n1", "tautomer_b": "CC(C)=C1C=CNC([N+](=O)[O-])=N1", "delta_h_a_to_b_ev": 0.617, "delta_g_a_to_b_ev": 0.560, "b_at_equilibrium": "<1"}
{"tautomer_a": "CC(C)c1ccnc([N+](=O)[O-])n1", "tautomer_b": "CC(C)=C1C=CN=C([N+](=O)[O-])N1", "delta_h_a_to_b_ev": 0.657, "delta_g_a_to_b_ev": 0.618, "b_at_equilibrium": "<1"}